**Computed conformers (isolated molecules, atoms numbered as in the SMILES, hydrogens last, from a machine-learned potential, ±0.4 kJ/mol)**

**N#CC[C@@H]1N[C@@H]1c1ccc(F)cc1**

conformer,shape,ΔE (kJ/mol)
1,C2-C3-C4-N5 154°; N5-C6-C7-C8 -159°,0.0
2,C2-C3-C4-N5 -81°; N5-C6-C7-C8 7°,2.0
3,C2-C3-C4-N5 161°; N5-C6-C7-C8 35°,11.8
4,C2-C3-C4-N5 -75°; N5-C6-C7-C8 -153°,16.5
5,C2-C3-C4-N5 18°; N5-C6-C7-C8 36°,18.3

**N#CC[C@@H]1N[C@H]1c1ccc(F)cc1**

conformer,shape,ΔE (kJ/mol)
1,C2-C3-C4-N5 40°; N5-C6-C7-C8 -168°,0.0
2,C2-C3-C4-N5 155°; N5-C6-C7-C8 128°,5.1
3,C2-C3-C4-N5 159°; N5-C6-C7-C8 -171°,6.0
4,C2-C3-C4-N5 -75°; N5-C6-C7-C8 15°,6.6
5,C2-C3-C4-N5 -84°; N5-C6-C7-C8 119°,8.8

**N#CC[C@@H]1N[C@@H]1c1ccncc1**

conformer,shape,ΔE (kJ/mol)
1,C2-C3-C4-N5 154°; N5-C6-C7-C8 -164°,0.0
2,C2-C3-C4-N5 -82°; N5-C6-C7-C8 5°,1.4
3,C2-C3-C4-N5 160°; N5-C6-C7-C8 -149°,12.5
4,C2-C3-C4-N5 -73°; N5-C6-C7-C8 8°,15.9
5,C2-C3-C4-N5 15°; N5-C6-C7-C8 -150°,18.9

**N#Cc1ccc([C@@H]2N[C@H]2B(O)O)cc1**

conformer,shape,ΔE (kJ/mol)
1,C5-C6-C7-N8 -143°; N8-C9-B10-O11 -176°; C9-B10-O11-H20 -179°; C9-B10-O12-H21 -6°; hydrogen bond O12-H···N8 2.22 Å,0.0
2,C5-C6-C7-N8 -167°; N8-C9-B10-O11 -160°; C9-B10-O11-H20 1°; C9-B10-O12-H21 179°,0.2
3,C5-C6-C7-N8 13°; N8-C9-B10-O11 23°; C9-B10-O11-H20 179°; C9-B10-O12-H21 -179°,11.3
4,C5-C6-C7-N8 -142°; N8-C9-B10-O11 44°; C9-B10-O11-H20 -177°; C9-B10-O12-H21 -179°,27.5

**N#Cc1ccc([C@@H]2N[C@@H]2C(=O)O)cc1**

conformer,shape,ΔE (kJ/mol)
1,C5-C6-C7-N8 179°; N8-C9-C10-O11 -8°; C9-C10-O12-H20 180°,0.0
2,C5-C6-C7-N8 -37°; N8-C9-C10-O11 -179°; C9-C10-O12-H20 3°; hydrogen bond O12-H···N8 2.03 Å,2.1
3,C5-C6-C7-N8 -8°; N8-C9-C10-O11 171°; C9-C10-O12-H20 -178°,6.5
4,C5-C6-C7-N8 -40°; N8-C9-C10-O11 172°; C9-C10-O12-H20 -177°,7.5
5,C5-C6-C7-N8 -174°; N8-C9-C10-O11 -3°; C9-C10-O12-H20 2°,21.0

**N#Cc1ccc([C@@H]2N[C@H]2C(=O)O)cc1**

conformer,shape,ΔE (kJ/mol)
1,C5-C6-C7-N8 -170°; N8-C9-C10-O11 19°; C9-C10-O12-H20 -180°,0.0
2,C5-C6-C7-N8 -169°; N8-C9-C10-O11 -157°; C9-C10-O12-H20 179°,7.7
3,C5-C6-C7-N8 121°; N8-C9-C10-O11 -177°; C9-C10-O12-H20 -7°; hydrogen bond O12-H···N8 2.00 Å,20.2
4,C5-C6-C7-N8 141°; N8-C9-C10-O11 40°; C9-C10-O12-H20 -179°,25.7